# Calculated enthalpies of homolysis of CC(=O)Nc1c[nH]c2cc(N(C)C)ccc12 (gas phase, 298.15 K, from a machine-learned potential, ±0.03 eV)

| bond | radicals formed | enthalpy of homolysis (eV) |
| --- | --- | --- |
| C-C | [CH3] + CN(C)c1ccc2c(N[C]=O)c[nH]c2c1 | 3.848 |
| C-N | C[C]=O + CN(C)c1ccc2c([NH])c[nH]c2c1 | 3.400 |
| C-N | CC([NH])=O + CN(C)c1ccc2[c]c[nH]c2c1 | 5.029 |
| C-N | CC(=O)Nc1c[nH]c2c[c]ccc12 + C[N]C | 4.058 |
| C-N | C[N]c1ccc2c(NC(C)=O)c[nH]c2c1 + [CH3] | 2.886 |
| C-H | [CH2]C(=O)Nc1c[nH]c2cc(N(C)C)ccc12 + [H] | 4.219 |
| N-H | CC(=O)[N]c1c[nH]c2cc(N(C)C)ccc12 + [H] | 3.786 |
| C-H | CC(=O)Nc1[c][nH]c2cc(N(C)C)ccc12 + [H] | 4.910 |
| N-H | CC(=O)NC1=C[N]c2cc(N(C)C)ccc21 + [H] | 3.600 |
| C-H | CC(=O)Nc1c[nH]c2[c]c(N(C)C)ccc12 + [H] | 4.888 |
| C-H | [CH2]N(C)c1ccc2c(NC(C)=O)c[nH]c2c1 + [H] | 3.891 |
| C-H | CC(=O)Nc1c[nH]c2cc(N(C)C)[c]cc12 + [H] | 4.834 |
| C-H | CC(=O)Nc1c[nH]c2cc(N(C)C)c[c]c12 + [H] | 4.860 |